## Computed reaction enthalpies from bond strengths (isolated molecules, 298.15 K, bond dissociation enthalpies in kcal/mol, machine-learned potential, ±0.7 kcal/mol)

C=CCOc1cccc(Cc2ccccc2)c1 + O -> OCc1ccccc1 + C=CCOc1ccccc1; broken C-C in C=CCOc1cccc(Cc2ccccc2)c1 91.4, O-H in O 118.6; formed C-O in OCc1ccccc1 81.3, C-H in C=CCOc1ccccc1 112.4; ΔH 210.0 - 193.7 = 16.3 kcal/mol